Conformers (calculated, isolated molecules, atoms numbered as in the SMILES, hydrogens last, machine-learned potential, ±0.4 kJ/mol):

CC(=O)CC[C@@H](O)Cl

| conformer | shape | energy above the lowest (kJ/mol) |
| --- | --- | --- |
| 1 | C1-C2-C4-C5 165°; C2-C4-C5-C6 68°; C4-C5-C6-O7 -78°; C5-C6-O7-H17 37°; hydrogen bond O7-H···O3 1.77 Å | 0.0 |
| 2 | C1-C2-C4-C5 -172°; C2-C4-C5-C6 -84°; C4-C5-C6-O7 51°; C5-C6-O7-H17 34°; hydrogen bond O7-H···O3 1.99 Å | 4.9 |
| 3 | C1-C2-C4-C5 -178°; C2-C4-C5-C6 -82°; C4-C5-C6-O7 52°; C5-C6-O7-H17 35°; hydrogen bond O7-H···O3 2.02 Å | 5.0 |
| 4 | C1-C2-C4-C5 178°; C2-C4-C5-C6 -66°; C4-C5-C6-O7 -177°; C5-C6-O7-H17 -174° | 7.8 |
| 5 | C1-C2-C4-C5 -177°; C2-C4-C5-C6 179°; C4-C5-C6-O7 -57°; C5-C6-O7-H17 -177° | 10.1 |

CC(=O)CC[C@@H](O)OC(C)=O

| conformer | shape | energy above the lowest (kJ/mol) |
| --- | --- | --- |
| 1 | C1-C2-C4-C5 -174°; C2-C4-C5-C6 69°; C4-C5-C6-O7 60°; C5-C6-O7-H20 -173°; C5-C6-O8-C9 176°; hydrogen bond O7-H···O11 2.13 Å | 0.0 |
| 2 | C1-C2-C4-C5 178°; C2-C4-C5-C6 -68°; C4-C5-C6-O7 -175°; C5-C6-O7-H20 -171°; C5-C6-O8-C9 177°; hydrogen bond O7-H···O11 2.15 Å | 3.0 |
| 3 | C1-C2-C4-C5 140°; C2-C4-C5-C6 -82°; C4-C5-C6-O7 -64°; C5-C6-O7-H20 -173°; C5-C6-O8-C9 175°; hydrogen bond O7-H···O11 2.14 Å | 4.1 |
| 4 | C1-C2-C4-C5 56°; C2-C4-C5-C6 69°; C4-C5-C6-O7 179°; C5-C6-O7-H20 -172°; C5-C6-O8-C9 169°; hydrogen bond O7-H···O11 2.23 Å | 4.6 |
| 5 | C1-C2-C4-C5 166°; C2-C4-C5-C6 70°; C4-C5-C6-O7 -82°; C5-C6-O7-H20 37°; C5-C6-O8-C9 79°; hydrogen bond O7-H···O3 1.81 Å | 8.0 |

CC(=O)CC[C@@H](O)[SiH3]

| conformer | shape | energy above the lowest (kJ/mol) |
| --- | --- | --- |
| 1 | C1-C2-C4-C5 95°; C2-C4-C5-C6 52°; C4-C5-C6-O7 47°; C5-C6-O7-H17 -77°; hydrogen bond O7-H···O3 2.08 Å | 0.0 |
| 2 | C1-C2-C4-C5 177°; C2-C4-C5-C6 -83°; C4-C5-C6-O7 49°; C5-C6-O7-H17 40°; hydrogen bond O7-H···O3 2.08 Å | 0.7 |
| 3 | C1-C2-C4-C5 -171°; C2-C4-C5-C6 70°; C4-C5-C6-O7 58°; C5-C6-O7-H17 -173° | 4.3 |
| 4 | C1-C2-C4-C5 -88°; C2-C4-C5-C6 -68°; C4-C5-C6-O7 71°; C5-C6-O7-H17 -73°; hydrogen bond O7-H···O3 2.06 Å | 5.3 |
| 5 | C1-C2-C4-C5 -179°; C2-C4-C5-C6 -176°; C4-C5-C6-O7 58°; C5-C6-O7-H17 68° | 8.0 |